Vibrations (calculated, gas phase, harmonic)

**NC(=O)[C@H]1C[C@H]1NC(=O)c1nnsn1, C6H7N5O2S**

Frequencies (harmonic, cm-1): 19, 43, 52, 76, 93, 161, 175, 203, 251, 264, 308, 385, 408, 471, 503, 545, 585, 626, 632, 653, 694, 764, 772, 802, 811, 821, 866, 880, 890, 964, 999, 1047, 1071, 1076, 1128, 1134, 1180, 1215, 1229, 1264, 1297, 1316, 1385, 1458, 1476, 1501, 1580, 1629, 1744, 1758, 3150, 3180, 3219, 3252, 3542, 3614, 3756
Zero-point energy: 4.024 eV
Entropy at 298.15 K (vibrations below 60 cm^-1 counted as 60): 482.1 J/(mol K)
Rotational constants (GHz): 1.305, 0.317, 0.275

**NC(=O)[C@H]1C[C@@H]1NC(=O)c1nnsn1, C6H7N5O2S**

Frequencies (harmonic, cm-1): 38, 43, 52, 66, 107, 134, 192, 226, 253, 315, 379, 431, 464, 504, 520, 543, 560, 581, 609, 636, 668, 742, 786, 808, 816, 846, 871, 884, 937, 994, 1028, 1048, 1080, 1105, 1112, 1142, 1183, 1218, 1228, 1258, 1295, 1322, 1390, 1449, 1477, 1504, 1564, 1639, 1756, 1773, 3155, 3159, 3199, 3256, 3559, 3606, 3695
Zero-point energy: 4.042 eV
Entropy at 298.15 K (vibrations below 60 cm^-1 counted as 60): 477.4 J/(mol K)
Rotational constants (GHz): 2.013, 0.266, 0.240